**Computed proton affinities (isolated molecules, 298.15 K, ±0.02 eV)**

ClC1COOO1

ion formed: atom; proton affinity (eV)
- ClC1CO[OH+]O1: O; 6.841

ONc1ccccc1F

- O[NH2+]c1ccccc1F: N; 8.845

COc1cccc(C(=O)NCSC)c1

- COc1cccc(C(=[OH+])NCSC)c1: O; 9.418
- COc1cccc(C(=O)NC[SH+]C)c1: S; 8.954
- C[OH+]c1cccc(C(=O)NCSC)c1: O; 8.057

CC(C)(C)CC=CCCO

- CC(C)(C)CC=CCC[OH2+]: O; 8.528

O=[N+]([O-])CO[SiH3]

- O=[N+]([O-])C[OH+][SiH3]: O; 7.590

CC(C)c1ccc2ccc(N(C)C)cc2n1

- CC(C)c1ccc2ccc(N(C)C)cc2[nH+]1: N; 10.539
- CC(C)c1ccc2ccc([NH+](C)C)cc2n1: N; 9.822

CC(=O)OCOCOCc1cccs1

- CC(=[OH+])OCOCOCc1cccs1: O; 9.156
- CC(=O)OCOC[OH+]Cc1cccs1: O; 9.106
- CC(=O)OC[OH+]COCc1cccs1: O; 8.647
- CC(=O)[OH+]COCOCc1cccs1: O; 8.459

CS(=O)(=O)c1cc(F)cc(Cl)n1

- CS(=O)(=O)c1cc(F)cc(Cl)[nH+]1: N; 8.948
- CS(=O)(=[OH+])c1cc(F)cc(Cl)n1: O; 8.404

CNC1CNC(NCC(=O)OC)SC1

- C[NH2+]C1CNC(NCC(=O)OC)SC1: N; 10.226
- CNC1C[NH2+]C(NCC(=O)OC)SC1: N; 10.171
- CNC1CNC([NH2+]CC(=O)OC)SC1: N; 9.786

CC(O)(C#N)C(F)(F)F

- CC(O)(C#[NH+])C(F)(F)F: N; 7.745
- CC([OH2+])(C#N)C(F)(F)F: O; 6.929